Molecules relaxed and distorted: calculated positions (Å); atoms in the order of the SMILES, hydrogens last

# C=C/C=C(\Cc1ccccc1)C(C)=O

7.01 eV higher:
atom,x (Å),y (Å),z (Å)
C1,-3.17,-0.32,2.29
C2,-2.02,0.26,1.94
C3,-1.79,0.63,0.47
C4,-0.75,0.97,-0.11
C5,0.58,1.12,0.64
C6,1.57,-0.17,0.26
C7,2.37,-0.04,-0.70
C8,3.16,-1.17,-1.10
C9,3.04,-2.42,-0.49
C10,2.11,-2.50,0.64
C11,1.23,-1.32,0.91
C12,-0.53,1.61,-1.50
C13,-1.93,1.49,-2.32
O14,0.37,2.08,-1.85
H15,-3.33,-0.64,3.29
H16,-4.11,-0.48,1.57
H17,-1.17,0.27,2.40
H18,-2.82,0.73,-0.26
H19,1.11,1.90,0.31
H20,0.51,1.25,1.55
H21,2.49,0.91,-1.24
H22,3.85,-1.18,-1.75
H23,3.68,-3.17,-0.59
H24,1.93,-3.37,1.16
H25,0.56,-1.29,1.93
H26,-2.23,0.61,-2.37
H27,-1.58,1.91,-3.40
H28,-2.80,2.21,-1.86

Relaxed:
atom,x (Å),y (Å),z (Å)
C1,-3.23,-0.27,2.24
C2,-2.05,0.18,1.81
C3,-1.85,0.67,0.45
C4,-0.69,1.10,-0.08
C5,0.63,1.12,0.64
C6,1.47,-0.10,0.30
C7,2.40,-0.05,-0.73
C8,3.15,-1.18,-1.05
C9,2.98,-2.36,-0.35
C10,2.05,-2.41,0.68
C11,1.30,-1.29,1.00
C12,-0.66,1.60,-1.49
C13,-1.90,1.51,-2.34
O14,0.36,2.08,-1.94
H15,-3.36,-0.63,3.25
H16,-4.10,-0.29,1.59
H17,-1.21,0.18,2.48
H18,-2.74,0.67,-0.16
H19,1.17,2.02,0.35
H20,0.47,1.16,1.72
H21,2.52,0.87,-1.29
H22,3.87,-1.12,-1.86
H23,3.57,-3.23,-0.60
H24,1.91,-3.33,1.24
H25,0.57,-1.34,1.81
H26,-2.24,0.48,-2.42
H27,-1.66,1.88,-3.33
H28,-2.71,2.10,-1.92

# O=C(/C=C(/O)F)Cc1ccc([N+](=O)[O-])cc1

Relaxed:
atom,x (Å),y (Å),z (Å)
O1,-0.86,-1.82,2.70
C2,0.07,-1.52,1.98
C3,1.16,-0.71,2.53
C4,2.29,-0.33,1.93
O5,3.28,0.41,2.43
F6,2.61,-0.65,0.69
C7,0.06,-1.94,0.52
C8,-0.37,-0.78,-0.35
C9,-1.56,-0.10,-0.06
C10,-1.97,0.97,-0.84
C11,-1.19,1.35,-1.92
N12,-1.61,2.49,-2.74
O13,-2.63,3.08,-2.41
O14,-0.92,2.78,-3.70
C15,-0.01,0.69,-2.24
C16,0.39,-0.37,-1.44
H17,1.02,-0.40,3.55
H18,3.05,0.66,3.33
H19,1.03,-2.30,0.20
H20,-0.67,-2.75,0.44
H21,-2.16,-0.41,0.79
H22,-2.88,1.51,-0.62
H23,0.57,1.02,-3.09
H24,1.31,-0.89,-1.67

2.97 eV higher:
atom,x (Å),y (Å),z (Å)
O1,-0.86,-1.82,2.70
C2,0.07,-1.52,1.98
C3,1.16,-0.71,2.53
C4,2.29,-0.33,1.93
O5,3.28,0.41,2.43
F6,2.61,-0.65,0.69
C7,0.06,-1.94,0.52
C8,-0.37,-0.78,-0.35
C9,-1.56,-0.10,-0.06
C10,-1.97,0.97,-0.84
C11,-1.19,1.35,-1.92
N12,-1.61,2.49,-2.74
O13,-2.63,3.08,-2.41
O14,-0.92,2.78,-3.70
C15,-0.18,0.60,-1.98
C16,0.39,-0.37,-1.44
H17,1.02,-0.40,3.55
H18,3.05,0.66,3.33
H19,1.03,-2.30,0.20
H20,-0.67,-2.75,0.44
H21,-2.16,-0.41,0.79
H22,-2.88,1.51,-0.62
H23,0.57,1.02,-3.09
H24,1.31,-0.89,-1.67

# O=C(O)C[C@@H]1NC(=O)[C@@H]1[SiH3]

Relaxed:
atom,x (Å),y (Å),z (Å)
O1,-2.86,-0.52,-0.62
C2,-1.98,-0.23,-1.38
O3,-2.21,0.11,-2.66
C4,-0.52,-0.19,-1.04
C5,-0.27,-0.68,0.37
N6,-0.84,0.18,1.41
C7,0.33,0.35,2.10
O8,0.60,0.89,3.13
C9,1.12,-0.42,1.02
Si10,2.43,0.58,0.13
H11,-3.16,0.08,-2.79
H12,-0.18,0.84,-1.16
H13,0.03,-0.80,-1.77
H14,-0.59,-1.71,0.47
H15,-1.80,0.31,1.68
H16,1.57,-1.32,1.44
H17,1.88,1.90,-0.26
H18,2.86,-0.14,-1.09
H19,3.59,0.77,1.02

0.16 eV higher:
atom,x (Å),y (Å),z (Å)
O1,-2.86,-0.52,-0.62
C2,-1.98,-0.23,-1.38
O3,-2.21,0.11,-2.66
C4,-0.52,-0.19,-1.04
C5,-0.27,-0.68,0.37
N6,-0.84,0.18,1.41
C7,0.33,0.35,2.10
O8,0.60,0.89,3.13
C9,1.12,-0.42,1.02
Si10,2.43,0.58,0.13
H11,-3.16,0.08,-2.79
H12,-0.15,0.94,-1.17
H13,0.03,-0.80,-1.77
H14,-0.59,-1.71,0.47
H15,-1.80,0.31,1.68
H16,1.57,-1.32,1.44
H17,1.88,1.90,-0.26
H18,2.86,-0.14,-1.09
H19,3.59,0.77,1.02

# c1csc(CSCC2CC2)c1

Relaxed:
atom,x (Å),y (Å),z (Å)
C1,0.04,-1.16,-2.98
C2,-0.70,-0.10,-3.42
S3,-0.42,1.31,-2.50
C4,0.73,0.51,-1.50
C5,1.47,1.22,-0.42
S6,0.46,2.38,0.53
C7,-0.79,1.27,1.21
C8,-0.28,0.31,2.25
C9,0.15,-1.07,1.83
C10,-1.13,-0.88,2.59
C11,0.86,-0.80,-1.88
H12,0.00,-2.14,-3.42
H13,-1.42,-0.08,-4.23
H14,1.92,0.48,0.25
H15,2.27,1.83,-0.83
H16,-1.28,0.74,0.39
H17,-1.54,1.95,1.65
H18,0.27,0.76,3.06
H19,0.07,-1.31,0.78
H20,0.99,-1.52,2.34
H21,-1.16,-1.20,3.62
H22,-2.05,-1.01,2.05
H23,1.54,-1.49,-1.38

1.78 eV higher:
atom,x (Å),y (Å),z (Å)
C1,0.00,-1.13,-2.91
C2,-0.63,-0.12,-3.43
S3,-0.45,1.27,-2.53
C4,0.76,0.50,-1.56
C5,1.43,1.27,-0.48
S6,0.37,2.34,0.52
C7,-0.75,1.29,1.19
C8,-0.26,0.24,2.23
C9,0.22,-1.04,1.75
C10,-1.11,-0.85,2.62
C11,0.91,-0.85,-1.87
H12,-0.07,-2.09,-3.44
H13,-1.42,-0.12,-4.31
H14,2.00,0.48,0.23
H15,2.29,1.81,-0.79
H16,-1.25,0.78,0.44
H17,-1.54,1.91,1.75
H18,0.28,0.77,3.01
H19,0.10,-1.32,0.68
H20,1.00,-1.53,2.32
H21,-1.16,-1.17,3.53
H22,-2.07,-0.99,2.10
H23,1.48,-1.54,-1.39